**Heats of reaction, calculated (isolated molecules, 298.15 K, ±0.7 kcal/mol)**

| reaction | type | reaction enthalpy (kcal/mol) |
| --- | --- | --- |
| CC(=O)Nc1cc(N(C)CCl)no1 + hydrogen chloride (Cl) = CC(=O)Nc1cc(N(C)C)no1 + chlorine (ClCl) | reverse of the chlorination of a saturated carbon | 32.3 |
| CC(=O)Nc1onc(N(C)C)c1Cl + hydrogen chloride (Cl) = CC(=O)Nc1cc(N(C)C)no1 + chlorine (ClCl) | reverse of the chlorination of the aromatic ring | 21.3 |
| O=C(CCl)C(CO)OP(=O)(O)O + hydrogen chloride (Cl) = CC(=O)C(CO)OP(=O)(O)O + chlorine (ClCl) | reverse of the chlorination of a saturated carbon | 20.5 |
| ethane (CC) + O=CC(CO)OP(=O)(O)O = CC(=O)C(CO)OP(=O)(O)O + methane (C) | reverse of the exchange of groups with methane | -11.6 |
| OC(S)(Cl)OC(F)(F)F + hydrogen chloride (Cl) = OC(S)OC(F)(F)F + chlorine (ClCl) | reverse of the chlorination of a saturated carbon | 23.6 |
| O=C(S)OC(F)(F)F + hydrogen ([H][H]) = OC(S)OC(F)(F)F | reverse of the loss of hydrogen from the alcohol | -6.1 |
| O=[N+]([O-])C(Cl)NCBr + hydrogen chloride (Cl) = O=[N+]([O-])CNCBr + chlorine (ClCl) | reverse of the chlorination of a saturated carbon | 25.6 |
| O=[N+]([O-])CNC(Cl)Br + hydrogen chloride (Cl) = O=[N+]([O-])CNCBr + chlorine (ClCl) | reverse of the chlorination of a saturated carbon | 25.9 |
| CSCNS(=O)(=O)CC=NO + water (O) = CSCNS(=O)(=O)CC=O + hydroxylamine (NO) | reverse of the oxime formation | 15.2 |
| CS(=O)CNS(=O)(=O)CC=O + water (O) = CSCNS(=O)(=O)CC=O + hydrogen peroxide (OO) | reverse of the oxidation of the sulfur atom with hydrogen peroxide | 53.2 |
| C=CC(OCC=CCc1ccccc1Cl)C1CCC1 + hydrogen chloride (Cl) = C=CC(OCC=CCc1ccccc1)C1CCC1 + chlorine (ClCl) | reverse of the chlorination of the aromatic ring | 29.4 |
| CCC(OCC=CCc1ccccc1)C1CCC1 = C=CC(OCC=CCc1ccccc1)C1CCC1 + hydrogen ([H][H]) | reverse of the hydrogenation of the C=C bond | 29.2 |